## Bond dissociation enthalpy by substituent, calculated (isolated molecules, 298.15 K, ±0.02 eV)

| substituent | molecule | product | bond dissociation enthalpy (eV) |
| --- | --- | --- | --- |
| dimethylphosphoryl | C#CCc1cccc(P(C)(C)=O)c1 | C#CCc1c[c]cc(P(C)(C)=O)c1 + [H] | 4.883 |
| diazomethyl | C#CCc1cccc(C=[N+]=[N-])c1 | C#CCc1c[c]cc(C=[N+]=[N-])c1 + [H] | 4.885 |
| dimethoxyphosphoryloxy | C#CCc1cccc(OP(=O)(OC)OC)c1 | C#CCc1c[c]cc(OP(=O)(OC)OC)c1 + [H] | 4.890 |
| peroxycarboxy | C#CCc1cccc(C(=O)OO)c1 | C#CCc1c[c]cc(C(=O)OO)c1 + [H] | 4.907 |
| 2-hydroxyethyl | C#CCc1cccc(CCO)c1 | C#CCc1c[c]cc(CCO)c1 + [H] | 4.883 |
| methylsulfonyloxy | C#CCc1cccc(OS(C)(=O)=O)c1 | C#CCc1c[c]cc(OS(C)(=O)=O)c1 + [H] | 4.908 |
| difluoromethyl | C#CCc1cccc(C(F)F)c1 | C#CCc1c[c]cc(C(F)F)c1 + [H] | 4.903 |